## Deprotonation enthalpies of FCC=NCS (calculated, gas phase, 298.15 K, ±0.018 eV)

| ion formed | atom | deprotonation enthalpy (eV) |
| --- | --- | --- |
| FCC=NC[S-] | S | 14.990 |